## Calculated bond lengths and angles (gas phase, atoms numbered as in the SMILES, hydrogens last)

### C=Cc1nc(OC(C)=O)cs1

bond	length (Å)
C1=C2	1.335
C2-C3	1.456
C3:N4	1.308
N4:C5	1.360
C5-O6	1.371
O6-C7	1.359
C7-C8	1.497
C7=O9	1.199
C5:C10	1.365
C10:S11	1.714
S11:C3	1.727

angle	value (degrees)
C1-C2-C3	124.9
C2-C3-N4	122.2
C2-C3-S11	123.6
N4-C3-S11	114.2
C3-N4-C5	110.3
N4-C5-O6	113.2
N4-C5-C10	117.0
O6-C5-C10	129.8
C5-O6-C7	121.4
O6-C7-C8	109.5
O6-C7-O9	124.5
C8-C7-O9	126.1
C5-C10-S11	108.5
C10-S11-C3	90.0

### O=C(O[C@H]1CC[C@]2(F)CNCN[C@H]2N1)[C@]12COC[C@@H]1CCN2

bond	length (Å)
O1=C2	1.201
C2-O3	1.357
O3-C4	1.426
C4-C5	1.518
C5-C6	1.530
C6-C7	1.516
C7-F8	1.404
C7-C9	1.518
C9-N10	1.456
N10-C11	1.446
C11-N12	1.463
N12-C13	1.443
C13-N14	1.449
C2-C15	1.530
C15-C16	1.520
C16-O17	1.436
O17-C18	1.450
C18-C19	1.511
C19-C20	1.519
C20-C21	1.559
C21-N22	1.496
N14-C4	1.450
C19-C15	1.517
C13-C7	1.532
N22-C15	1.452

angle	value (degrees)
O1-C2-O3	123.7
O1-C2-C15	127.7
O3-C2-C15	108.5
C2-O3-C4	116.8
O3-C4-C5	107.7
O3-C4-N14	107.5
C5-C4-N14	113.7
C4-C5-C6	109.7
C5-C6-C7	110.6
C6-C7-F8	107.1
C6-C7-C9	115.0
C6-C7-C13	109.8
F8-C7-C9	106.9
F8-C7-C13	107.4

### O=C(O[C@H]1CC[C@]2(F)CNCN[C@H]2N1)[C@@]12COC[C@H]1CCN2

bond	length (Å)
O1=C2	1.205
C2-O3	1.345
O3-C4	1.427
C4-C5	1.518
C5-C6	1.530
C6-C7	1.516
C7-F8	1.403
C7-C9	1.518
C9-N10	1.456
N10-C11	1.446
C11-N12	1.463
N12-C13	1.444
C13-N14	1.449
C2-C15	1.533
C15-C16	1.527
C16-O17	1.438
O17-C18	1.442
C18-C19	1.507
C19-C20	1.514
C20-C21	1.554
C21-N22	1.500
N14-C4	1.450
C19-C15	1.528
C13-C7	1.532
N22-C15	1.448

angle	value (degrees)
O1-C2-O3	123.8
O1-C2-C15	123.1
O3-C2-C15	113.1
C2-O3-C4	116.8
O3-C4-C5	107.6
O3-C4-N14	107.0
C5-C4-N14	113.8
C4-C5-C6	109.6
C5-C6-C7	110.7
C6-C7-F8	107.2
C6-C7-C9	115.0
C6-C7-C13	109.8
F8-C7-C9	107.0
F8-C7-C13	107.4

### O=C(O[C@H]1CC[C@@]2(F)CNCN[C@H]2N1)[C@]12COC[C@H]1CCN2

bond	length (Å)
O1=C2	1.208
C2-O3	1.333
O3-C4	1.477
C4-C5	1.512
C5-C6	1.529
C6-C7	1.535
C7-F8	1.395
C7-C9	1.519
C9-N10	1.457
N10-C11	1.449
C11-N12	1.451
N12-C13	1.439
C13-N14	1.475
C2-C15	1.513
C15-C16	1.542
C16-O17	1.414
O17-C18	1.418
C18-C19	1.530
C19-C20	1.527
C20-C21	1.532
C21-N22	1.464
N14-C4	1.420
C19-C15	1.571
C13-C7	1.535
N22-C15	1.455

angle	value (degrees)
O1-C2-O3	124.6
O1-C2-C15	124.1
O3-C2-C15	111.3
C2-O3-C4	117.0
O3-C4-C5	108.8
O3-C4-N14	108.4
C5-C4-N14	109.9
C4-C5-C6	110.1
C5-C6-C7	113.6
C6-C7-F8	107.6
C6-C7-C9	111.9
C6-C7-C13	111.4
F8-C7-C9	108.0
F8-C7-C13	105.9